## Computed conformers (gas phase, atoms numbered as in the SMILES, hydrogens last, from a machine-learned potential, ±0.004 eV)

### C[Si@](CCl)(COC(F)(F)F)N1CCOCC[C@@H]1C(=O)O

conformer	shape	energy above the lowest (eV)
1	C1-Si2-C3-Cl4 62°; C1-Si2-C5-O6 171°; Si2-C5-O6-C7 172°; C5-O6-C7-F8 58°; C1-Si2-N11-C12 -176°	0.000
2	C1-Si2-C3-Cl4 -59°; C1-Si2-C5-O6 -173°; Si2-C5-O6-C7 161°; C5-O6-C7-F8 57°; C1-Si2-N11-C12 -164°	0.006
3	C1-Si2-C3-Cl4 56°; C1-Si2-C5-O6 178°; Si2-C5-O6-C7 176°; C5-O6-C7-F8 179°; C1-Si2-N11-C12 11°	0.022
4	C1-Si2-C3-Cl4 54°; C1-Si2-C5-O6 53°; Si2-C5-O6-C7 -176°; C5-O6-C7-F8 -59°; C1-Si2-N11-C12 59°	0.033
5	C1-Si2-C3-Cl4 -174°; C1-Si2-C5-O6 -177°; Si2-C5-O6-C7 179°; C5-O6-C7-F8 179°; C1-Si2-N11-C12 58°	0.064

### C[Si@](CCl)(COCn1ncnn1)c1ccc(Cl)cc1

conformer	shape	energy above the lowest (eV)
1	C1-Si2-C3-Cl4 -59°; C1-Si2-C5-O6 -54°; Si2-C5-O6-C7 -140°; C5-O6-C7-N8 82°; O6-C7-N8-N9 -80°	0.000
2	C1-Si2-C3-Cl4 -58°; C1-Si2-C5-O6 -58°; Si2-C5-O6-C7 -178°; C5-O6-C7-N8 67°; O6-C7-N8-N9 66°	0.014
3	C1-Si2-C3-Cl4 -174°; C1-Si2-C5-O6 63°; Si2-C5-O6-C7 179°; C5-O6-C7-N8 73°; O6-C7-N8-N9 77°	0.017
4	C1-Si2-C3-Cl4 -58°; C1-Si2-C5-O6 -52°; Si2-C5-O6-C7 -165°; C5-O6-C7-N8 76°; O6-C7-N8-N9 -91°	0.023
5	C1-Si2-C3-Cl4 -170°; C1-Si2-C5-O6 -55°; Si2-C5-O6-C7 -179°; C5-O6-C7-N8 -73°; O6-C7-N8-N9 -78°	0.058

### C[Si@](CF)(c1nnc[nH]1)[C@@H](S)NO

conformer	shape	energy above the lowest (eV)
1	C1-Si2-C3-F4 -161°; C1-Si2-C5-N6 -54°; C1-Si2-C10-S11 -39°; Si2-C10-S11-H22 61°; Si2-C10-N12-O13 -52°; hydrogen bond O13-H···N6 1.98 Å	0.000
2	C1-Si2-C3-F4 -71°; C1-Si2-C5-N6 -86°; C1-Si2-C10-S11 -58°; Si2-C10-S11-H22 57°; Si2-C10-N12-O13 92°; hydrogen bond O13-H···N6 1.90 Å	0.108
3	C1-Si2-C3-F4 -168°; C1-Si2-C5-N6 21°; C1-Si2-C10-S11 59°; Si2-C10-S11-H22 45°; Si2-C10-N12-O13 84°	0.115
4	C1-Si2-C3-F4 -75°; C1-Si2-C5-N6 -89°; C1-Si2-C10-S11 -63°; Si2-C10-S11-H22 58°; Si2-C10-N12-O13 164°; hydrogen bond N12-H···N6 2.24 Å	0.150
5	C1-Si2-C3-F4 -64°; C1-Si2-C5-N6 -89°; C1-Si2-C10-S11 66°; Si2-C10-S11-H22 49°; Si2-C10-N12-O13 78°	0.184

### C[Si@](CN(O)C(=O)O)(c1nsnc1F)[C@H](Cl)C(F)(F)F

conformer	shape	energy above the lowest (eV)
1	C1-Si2-C3-N4 -68°; Si2-C3-N4-O5 -111°; C3-N4-O5-H26 84°; C3-N4-C6-O7 -27°; N4-C6-O8-H27 -7°; hydrogen bond O5-H···N10 1.94 Å; hydrogen bond O8-H···O5 1.94 Å	0.000
2	C1-Si2-C3-N4 -84°; Si2-C3-N4-O5 48°; C3-N4-O5-H26 160°; C3-N4-C6-O7 -155°; N4-C6-O8-H27 175°; hydrogen bond O5-H···O7 1.97 Å	0.072
3	C1-Si2-C3-N4 81°; Si2-C3-N4-O5 -51°; C3-N4-O5-H26 -155°; C3-N4-C6-O7 153°; N4-C6-O8-H27 -175°; hydrogen bond O5-H···O7 1.95 Å	0.077
4	C1-Si2-C3-N4 17°; Si2-C3-N4-O5 -81°; C3-N4-O5-H26 -98°; C3-N4-C6-O7 25°; N4-C6-O8-H27 10°; hydrogen bond O8-H···O5 1.97 Å	0.126
5	C1-Si2-C3-N4 65°; Si2-C3-N4-O5 -61°; C3-N4-O5-H26 -158°; C3-N4-C6-O7 155°; N4-C6-O8-H27 -175°; hydrogen bond O5-H···O7 1.96 Å	0.141

### C[Si@](CN(O)C(=O)O)(c1nsnc1F)[C@@H](Cl)C(F)(F)F

conformer	shape	energy above the lowest (eV)
1	C1-Si2-C3-N4 -85°; Si2-C3-N4-O5 54°; C3-N4-O5-H26 -147°; C3-N4-C6-O7 147°; N4-C6-O8-H27 -176°; hydrogen bond O5-H···O7 1.95 Å	0.000
2	C1-Si2-C3-N4 -157°; Si2-C3-N4-O5 -57°; C3-N4-O5-H26 148°; C3-N4-C6-O7 -148°; N4-C6-O8-H27 176°; hydrogen bond O5-H···O7 1.96 Å	0.001
3	C1-Si2-C3-N4 45°; Si2-C3-N4-O5 48°; C3-N4-O5-H26 153°; C3-N4-C6-O7 -151°; N4-C6-O8-H27 176°; hydrogen bond O5-H···O7 1.94 Å	0.033
4	C1-Si2-C3-N4 -87°; Si2-C3-N4-O5 58°; C3-N4-O5-H26 -100°; C3-N4-C6-O7 32°; N4-C6-O8-H27 10°; hydrogen bond O5-H···N10 1.97 Å; hydrogen bond O8-H···O5 1.91 Å	0.034
5	C1-Si2-C3-N4 -146°; Si2-C3-N4-O5 85°; C3-N4-O5-H26 -92°; C3-N4-C6-O7 30°; N4-C6-O8-H27 9°; hydrogen bond O5-H···N10 1.86 Å; hydrogen bond O8-H···O5 1.91 Å	0.058

### C[Si@](CN)(C/C=N/O)[C@H]1SCC[C@@H]1C(F)(F)F

conformer	shape	energy above the lowest (eV)
1	C1-Si2-C3-N4 75°; Si2-C3-N4-H23 -168°; C1-Si2-C5-C6 -70°; Si2-C5-C6-N7 -113°; C6-N7-O8-H28 173°	0.000
2	C1-Si2-C3-N4 -74°; Si2-C3-N4-H23 -77°; C1-Si2-C5-C6 -173°; Si2-C5-C6-N7 -85°; C6-N7-O8-H28 177°	0.024
3	C1-Si2-C3-N4 46°; Si2-C3-N4-H23 -66°; C1-Si2-C5-C6 49°; Si2-C5-C6-N7 100°; C6-N7-O8-H28 -177°	0.038
4	C1-Si2-C3-N4 -66°; Si2-C3-N4-H23 -73°; C1-Si2-C5-C6 165°; Si2-C5-C6-N7 -94°; C6-N7-O8-H28 176°	0.058
5	C1-Si2-C3-N4 56°; Si2-C3-N4-H23 -69°; C1-Si2-C5-C6 -59°; Si2-C5-C6-N7 -124°; C6-N7-O8-H28 176°	0.092